## Computed bonds broken and formed (gas phase, 298.15 K, bond dissociation enthalpies in kJ/mol, ±2 kJ/mol)

C=CCC(=O)NCCN + chlorine, ClCl → C=CCC(=O)NC(Cl)CN + hydrogen chloride, Cl
Broken: C-H in C=CCC(=O)NCCN 387, Cl-Cl in chlorine, ClCl 242
Formed: C-Cl in C=CCC(=O)NC(Cl)CN 339, H-Cl in hydrogen chloride, Cl 431
ΔH = 629 - 770 = -141 kJ/mol

C=CCC(=O)NCOC + hydrogen sulfide, S → COCS + C=CCC(N)=O
Broken: C-N in C=CCC(=O)NCOC 409, S-H in hydrogen sulfide, S 380
Formed: C-S in COCS 303, N-H in C=CCC(N)=O 470
ΔH = 789 - 773 = 16 kJ/mol

C=CCCC(=O)NC + chloromethane, CCl → C=CCCC(C)=O + CNCl
Broken: C-N in C=CCCC(=O)NC 404, C-Cl in chloromethane, CCl 350
Formed: C-C in C=CCCC(C)=O 354, N-Cl in CNCl 249
ΔH = 754 - 603 = 151 kJ/mol